Bond dissociation enthalpy by substituent (computed, isolated molecules, 298.15 K, machine-learned potential, ±0.5 kcal/mol)

substituent	molecule	product	bond dissociation enthalpy (kcal/mol)
dimethylamino	CCCCCCCN(C)C	[CH2]CC + [CH2]CCCN(C)C	88.1
hydroxymethyl	CCCCCCCCO	[CH2]CC + [CH2]CCCCO	88.1
acetyl	CCCCCCCC(C)=O	[CH2]CC + [CH2]CCCC(C)=O	88.1
methyl	CCCCCCCC	[CH2]CC + [CH2]CCCC	88.1
ethyl	CCCCCCCCC	[CH2]CC + [CH2]CCCCC	88.1
methoxy	CCCCCCCOC	[CH2]CC + [CH2]CCCOC	88.2
vinyl	C=CCCCCCCC	[CH2]CCCC=C + [CH2]CC	88.2
aminomethyl	CCCCCCCCN	[CH2]CC + [CH2]CCCCN	88.2
ethynyl	C#CCCCCCCC	C#CCCC[CH2] + [CH2]CC	88.2
carboxy	CCCCCCCC(=O)O	[CH2]CC + [CH2]CCCC(=O)O	88.2
carbamoyl	CCCCCCCC(N)=O	[CH2]CC + [CH2]CCCC(N)=O	88.2
methylthio	CCCCCCCSC	[CH2]CC + [CH2]CCCSC	88.2
tert-butyl	CCCCCCCC(C)(C)C	[CH2]CC + [CH2]CCCC(C)(C)C	88.2
acetoxy	CCCCCCCOC(C)=O	[CH2]CC + [CH2]CCCOC(C)=O	88.3
cyclopropyl	CCCCCCCC1CC1	[CH2]CC + [CH2]CCCC1CC1	88.3
trifluoromethyl	CCCCCCCC(F)(F)F	[CH2]CC + [CH2]CCCC(F)(F)F	88.4
benzyl	CCCCCCCCc1ccccc1	[CH2]CC + [CH2]CCCCc1ccccc1	88.4
cyano	CCCCCCCC#N	[CH2]CC + [CH2]CCCC#N	88.5
fluoro	CCCCCCCF	[CH2]CC + [CH2]CCCF	88.6
mercapto	CCCCCCCS	[CH2]CC + [CH2]CCCS	88.6
phenyl	CCCCCCCc1ccccc1	[CH2]CC + [CH2]CCCc1ccccc1	88.6
H	CCCCCCC	[CH2]CC + [CH2]CCC	88.7
acetamido	CCCCCCCNC(C)=O	[CH2]CC + [CH2]CCCNC(C)=O	88.7
bromo	CCCCCCCBr	[CH2]CC + [CH2]CCCBr	88.7
chloro	CCCCCCCCl	[CH2]CC + [CH2]CCCCl	88.7
isopropyl	CCCCCCCC(C)C	[CH2]CC + [CH2]CCCC(C)C	88.8
hydroxy	CCCCCCCO	[CH2]CC + [CH2]CCCO	88.8
nitro	CCCCCCC[N+](=O)[O-]	[CH2]CC + [CH2]CCC[N+](=O)[O-]	88.8
methoxycarbonyl	CCCCCCCC(=O)OC	[CH2]CC + [CH2]CCCC(=O)OC	88.9
amino	CCCCCCCN	[CH2]CC + [CH2]CCCN	88.9
formyl	CCCCCCCC=O	[CH2]CC + [CH2]CCCC=O	89.0
methylsulfonyl	CCCCCCCS(C)(=O)=O	[CH2]CC + [CH2]CCCS(C)(=O)=O	89.2

substituent	molecule	product	bond dissociation enthalpy (kcal/mol)
dimethylamino	CN(C)CC(=O)OCS	CN(C)C[C]=O + [O]CS	96.8
bromo	O=C(CBr)OCS	O=[C]CBr + [O]CS	97.0
chloro	O=C(CCl)OCS	O=[C]CCl + [O]CS	97.6
methoxy	COCC(=O)OCS	COC[C]=O + [O]CS	98.4
mercapto	O=C(CS)OCS	O=[C]CS + [O]CS	98.5
fluoro	O=C(CF)OCS	O=[C]CF + [O]CS	98.7
methylthio	CSCC(=O)OCS	CSC[C]=O + [O]CS	98.8
amino	NCC(=O)OCS	NC[C]=O + [O]CS	98.9
methylperoxy	COOCC(=O)OCS	COOC[C]=O + [O]CS	99.0
ethynyl	C#CCC(=O)OCS	C#CC[C]=O + [O]CS	99.2
tert-butyl	CC(C)(C)CC(=O)OCS	CC(C)(C)C[C]=O + [O]CS	99.2
nitro	O=C(C[N+](=O)[O-])OCS	O=[C]C[N+](=O)[O-] + [O]CS	99.3
trifluoromethyl	O=C(CC(F)(F)F)OCS	O=[C]CC(F)(F)F + [O]CS	99.3
vinyl	C=CCC(=O)OCS	C=CC[C]=O + [O]CS	99.3
4-methylphenyl	Cc1ccc(CC(=O)OCS)cc1	Cc1ccc(C[C]=O)cc1 + [O]CS	99.4
phenyl	O=C(Cc1ccccc1)OCS	O=[C]Cc1ccccc1 + [O]CS	99.4
methoxycarbonyl	COC(=O)CC(=O)OCS	COC(=O)C[C]=O + [O]CS	99.4
H	CC(=O)OCS	C[C]=O + [O]CS	99.4
acetyl	CC(=O)CC(=O)OCS	CC(=O)C[C]=O + [O]CS	99.4
cyclopropyl	O=C(CC1CC1)OCS	O=[C]CC1CC1 + [O]CS	99.4
methyl	CCC(=O)OCS	CC[C]=O + [O]CS	99.5
isopropyl	CC(C)CC(=O)OCS	CC(C)C[C]=O + [O]CS	99.5
formyl	O=CCC(=O)OCS	O=[C]CC=O + [O]CS	99.5
ethyl	CCCC(=O)OCS	CCC[C]=O + [O]CS	99.6
benzyl	O=C(CCc1ccccc1)OCS	O=[C]CCc1ccccc1 + [O]CS	99.6
4-cyanophenyl	N#Cc1ccc(CC(=O)OCS)cc1	N#Cc1ccc(C[C]=O)cc1 + [O]CS	99.6
propargyl	C#CCCC(=O)OCS	C#CCC[C]=O + [O]CS	99.6
acetoxy	CC(=O)OCC(=O)OCS	CC(=O)OC[C]=O + [O]CS	99.6
carboxy	O=C(O)CC(=O)OCS	O=[C]CC(=O)O + [O]CS	99.7
peroxycarboxy	O=C(CC(=O)OCS)OO	O=[C]CC(=O)OO + [O]CS	99.8
cyano	N#CCC(=O)OCS	N#CC[C]=O + [O]CS	99.9
trimethylsilyl	C[Si](C)(C)CC(=O)OCS	C[Si](C)(C)C[C]=O + [O]CS	99.9
acetamido	CC(=O)NCC(=O)OCS	CC(=O)NC[C]=O + [O]CS	100.0
aminomethyl	NCCC(=O)OCS	NCC[C]=O + [O]CS	100.1
carbamoyl	NC(=O)CC(=O)OCS	NC(=O)C[C]=O + [O]CS	100.3
hydroxymethyl	O=C(CCO)OCS	O=[C]CCO + [O]CS	100.5
hydroxy	O=C(CO)OCS	O=[C]CO + [O]CS	100.6
methylsulfonyl	CS(=O)(=O)CC(=O)OCS	CS(=O)(=O)C[C]=O + [O]CS	100.9
phosphono	O=C(CP(=O)(O)O)OCS	O=[C]CP(=O)(O)O + [O]CS	101.5

substituent	molecule	product	bond dissociation enthalpy (kcal/mol)
carboxy	O=C(O)CCCCCS	[CH2]CCCC(=O)O + [CH2]S	82.9
cyano	N#CCCCCCS	[CH2]CCCC#N + [CH2]S	82.9
mercapto	SCCCCCS	[CH2]S + [CH2]CCCS	83.0
bromo	SCCCCCBr	[CH2]S + [CH2]CCCBr	83.0
chloro	SCCCCCCl	[CH2]S + [CH2]CCCCl	83.0
isopropyl	CC(C)CCCCCS	[CH2]CCCC(C)C + [CH2]S	83.0
ethyl	CCCCCCCS	[CH2]CCCCC + [CH2]S	83.0
formyl	O=CCCCCCS	[CH2]CCCC=O + [CH2]S	83.0
trifluoromethyl	FC(F)(F)CCCCCS	[CH2]CCCC(F)(F)F + [CH2]S	83.1
aminomethyl	NCCCCCCS	[CH2]CCCCN + [CH2]S	83.1
phenyl	SCCCCCc1ccccc1	[CH2]S + [CH2]CCCc1ccccc1	83.1
nitro	O=[N+]([O-])CCCCCS	[CH2]CCC[N+](=O)[O-] + [CH2]S	83.1
cyclopropyl	SCCCCCC1CC1	[CH2]S + [CH2]CCCC1CC1	83.1
H	CCCCCS	[CH2]CCC + [CH2]S	83.1
amino	NCCCCCS	[CH2]CCCN + [CH2]S	83.1
hydroxy	OCCCCCS	[CH2]CCCO + [CH2]S	83.1
methylthio	CSCCCCCS	[CH2]CCCSC + [CH2]S	83.2
fluoro	FCCCCCS	[CH2]CCCF + [CH2]S	83.2
methylsulfonyl	CS(=O)(=O)CCCCCS	[CH2]CCCS(C)(=O)=O + [CH2]S	83.2
ethynyl	C#CCCCCCS	C#CCCC[CH2] + [CH2]S	83.2
methyl	CCCCCCS	[CH2]CCCC + [CH2]S	83.2
vinyl	C=CCCCCCS	[CH2]CCCC=C + [CH2]S	83.2
tert-butyl	CC(C)(C)CCCCCS	[CH2]CCCC(C)(C)C + [CH2]S	83.2
benzyl	SCCCCCCc1ccccc1	[CH2]S + [CH2]CCCCc1ccccc1	83.2
methoxy	COCCCCCS	[CH2]CCCOC + [CH2]S	83.2
dimethylamino	CN(C)CCCCCS	[CH2]CCCN(C)C + [CH2]S	83.3
hydroxymethyl	OCCCCCCS	[CH2]CCCCO + [CH2]S	83.3
carbamoyl	NC(=O)CCCCCS	[CH2]CCCC(N)=O + [CH2]S	83.3
acetamido	CC(=O)NCCCCCS	[CH2]CCCNC(C)=O + [CH2]S	84.0
acetoxy	CC(=O)OCCCCCS	[CH2]CCCOC(C)=O + [CH2]S	84.1
acetyl	CC(=O)CCCCCS	[CH2]CCCC(C)=O + [CH2]S	84.2
methoxycarbonyl	COC(=O)CCCCCS	[CH2]CCCC(=O)OC + [CH2]S	84.3